# Reaction thermochemistry (calculated, isolated molecules, 298.15 K, machine-learned potential, ±0.6 kcal/mol)

reaction	type	reaction enthalpy (kcal/mol)	Gibbs energy of reaction (kcal/mol)
COCc1ccccc1 (methoxymethylbenzene) + C (methane) -> COC (dimethyl ether) + Cc1ccccc1 (toluene)	exchange of groups with methane	4.4	2.2
COCc1ccccc1 (methoxymethylbenzene) + O[N+](=O)[O-] (nitric acid) -> COCc1ccc([N+](=O)[O-])cc1 + O (water)	nitration of the aromatic ring with nitric acid	-30.8	-29.8
COCc1ccccc1 (methoxymethylbenzene) + ClCl (chlorine) -> COCc1ccccc1Cl + Cl (hydrogen chloride)	chlorination of the aromatic ring	-30.1	-29.6
COCc1ccccc1 (methoxymethylbenzene) + ClCl (chlorine) -> COCc1ccc(Cl)cc1 + Cl (hydrogen chloride)	chlorination of the aromatic ring	-29.4	-29.0